Calculated bond dissociation enthalpy by substituent (gas phase, 298.15 K, machine-learned potential, ±3 kJ/mol)

| substituent | molecule | product | bond dissociation enthalpy (kJ/mol) |
| --- | --- | --- | --- |
| 2-furyl | O=C(O)C(NC1CC1)c1ccco1 | O=C(O)[CH]c1ccco1 + [NH]C1CC1 | 240.4 |
| 4-aminophenyl | Nc1ccc(C(NC2CC2)C(=O)O)cc1 | Nc1ccc([CH]C(=O)O)cc1 + [NH]C1CC1 | 261.9 |
| ethyl | CCC(NC1CC1)C(=O)O | CC[CH]C(=O)O + [NH]C1CC1 | 306.7 |
| H | O=C(O)CNC1CC1 | [CH2]C(=O)O + [NH]C1CC1 | 315.1 |
| difluoromethyl | O=C(O)C(NC1CC1)C(F)F | O=C(O)[CH]C(F)F + [NH]C1CC1 | 323.0 |